Effects of one substituent (computed, isolated molecules, 298.15 K, machine-learned potential, ±0.5 kcal/mol)

Deprotonation enthalpy:

substituent: molecule; product; deprotonation enthalpy (kcal/mol)
cyano: N#CC1=NNCC1; N#CC1=N[N-]CC1; 348.4
methylsulfinyl: CS(=O)C1=NNCC1; CS(=O)C1=N[N-]CC1; 354.7
trifluoromethyl: FC(F)(F)C1=NNCC1; FC(F)(F)C1=N[N-]CC1; 355.6
dihydroxyboryl: OB(O)C1=NNCC1; OB(O)C1=N[N-]CC1; 359.9
trifluoromethoxy: FC(F)(F)OC1=NNCC1; FC(F)(F)OC1=N[N-]CC1; 361.8
dimethylphosphino: CP(C)C1=NNCC1; CP(C)C1=N[N-]CC1; 365.5
tert-butyl: CC(C)(C)C1=NNCC1; CC(C)(C)C1=N[N-]CC1; 374.8
dimethylamino: CN(C)C1=NNCC1; CN(C)C1=N[N-]CC1; 379.1

Proton affinity:

substituent: molecule; product; proton affinity (kcal/mol)
cyano: C=CNC(C#N)C(=O)O; C=C[NH2+]C(C#N)C(=O)O; 199.5
hydroxy: C=CNC(O)C(=O)O; C=C[NH2+]C(O)C(=O)O; 208.3
mercapto: C=CNC(S)C(=O)O; C=C[NH2+]C(S)C(=O)O; 208.9
4-nitrophenyl: C=CNC(C(=O)O)c1ccc([N+](=O)[O-])cc1; C=C[NH2+]C(C(=O)O)c1ccc([N+](=O)[O-])cc1; 209.0
H: C=CNCC(=O)O; C=C[NH2+]CC(=O)O; 210.2
4-(trifluoromethyl)phenyl: C=CNC(C(=O)O)c1ccc(C(F)(F)F)cc1; C=C[NH2+]C(C(=O)O)c1ccc(C(F)(F)F)cc1; 211.4
vinyl: C=CNC(C=C)C(=O)O; C=C[NH2+]C(C=C)C(=O)O; 213.6
methoxycarbonyl: C=CNC(C(=O)O)C(=O)OC; C=C[NH2+]C(C(=O)O)C(=O)OC; 215.7

substituent: molecule; product; proton affinity (kcal/mol)
formyl: N=C(C[N+](=O)[O-])OCC=O; [NH2+]=C(C[N+](=O)[O-])OCC=O; 211.0
H: COC(=N)C[N+](=O)[O-]; COC(=[NH2+])C[N+](=O)[O-]; 212.7
fluoromethyl: N=C(C[N+](=O)[O-])OCCF; [NH2+]=C(C[N+](=O)[O-])OCCF; 215.4
2-thienyl: N=C(C[N+](=O)[O-])OCc1cccs1; [NH2+]=C(C[N+](=O)[O-])OCc1cccs1; 218.5
methylsulfinyl: CS(=O)COC(=N)C[N+](=O)[O-]; CS(=O)COC(=[NH2+])C[N+](=O)[O-]; 220.8
4-aminophenyl: N=C(C[N+](=O)[O-])OCc1ccc(N)cc1; Nc1ccc(COC(=[NH2+])C[N+](=O)[O-])cc1; 224.5